# Conformers of CO[C@@H]1CC[C@H]2CCC[C@@]2(S(=O)(=O)c2cccc3ncsc23)C1, computed (gas phase, atoms numbered as in the SMILES, hydrogens last, ±0.1 kcal/mol)

conformer: shape | energy above the lowest (kcal/mol)
1: C1-O2-C3-C4 -166°; C9-C10-S11-O12 74°; C10-S11-C14-C15 86°; O2 on C3 equatorial; C7 on C6 equatorial; C9 on C10 axial; S11 on C10 equatorial | 0.00
2: C1-O2-C3-C4 -67°; C9-C10-S11-O12 -47°; C10-S11-C14-C15 84° | 0.79
3: C1-O2-C3-C4 -162°; C9-C10-S11-O12 -49°; C10-S11-C14-C15 83° | 0.91
4: C1-O2-C3-C4 -163°; C9-C10-S11-O12 70°; C10-S11-C14-C15 88° | 0.92
5: C1-O2-C3-C4 -67°; C9-C10-S11-O12 -45°; C10-S11-C14-C15 -89° | 1.04